Calculated isomers (isolated molecules, 298.15 K):

C8H11N3 (±2 kJ/mol)

isomer: ΔH relative to the lowest isomer listed (kJ/mol)
CN(c1ccncn1)C1CC1: 101.8
C=CCN(C)c1cnccn1: 113.2
NC[C@H]1CCc2cncnc21: 0.0
C=C[C@H]1CCCc2[nH]nnc21: 121.5
NN[C@H]1Cc2cccnc2C1: 92.6
c1nc2c([nH]1)[C@H]1NCC[C@H]1C2: 34.8
c1cnc2c(n1)CCNCC2: 31.0
c1nnnc2c1CCCCC2: 148.2

C6H12O (±0.7 kJ/mol)

C/C(O)=C/C(C)C: 0.0
C/C(O)=C\C(C)C: 3.8